## Computed bond dissociation enthalpies (isolated molecules, 298.15 K, ±0.03 eV)

### c1ccc(-c2cccc(NCC3CC3)c2)cc1

| bond | radicals formed | bond dissociation enthalpy (eV) |
| --- | --- | --- |
| C-N | [NH]c1cccc(-c2ccccc2)c1 + [CH2]C1CC1 | 3.094 |
| N-H | c1ccc(-c2cccc([N]CC3CC3)c2)cc1 + [H] | 3.855 |
| C-H | [CH](Nc1cccc(-c2ccccc2)c1)C1CC1 + [H] | 3.916 |
| C-C | [CH2]Nc1cccc(-c2ccccc2)c1 + [CH]1CC1 | 3.925 |
| C-N | [c]1cccc(-c2ccccc2)c1 + [NH]CC1CC1 | 4.381 |
| C-H | c1ccc(-c2cccc(NC[C]3CC3)c2)cc1 + [H] | 4.654 |
| C-H | [CH]1CC1CNc1cccc(-c2ccccc2)c1 + [H] | 4.729 |
| C-H | [c]1cc(NCC2CC2)cc(-c2ccccc2)c1 + [H] | 4.872 |
| C-H | [c]1c(NCC2CC2)cccc1-c1ccccc1 + [H] | 4.875 |
| C-H | [c]1cccc(-c2cccc(NCC3CC3)c2)c1 + [H] | 4.875 |
| C-H | [c]1ccccc1-c1cccc(NCC2CC2)c1 + [H] | 4.880 |
| C-H | [c]1ccc(-c2cccc(NCC3CC3)c2)cc1 + [H] | 4.894 |
| C-H | [c]1ccc(-c2ccccc2)cc1NCC1CC1 + [H] | 4.897 |
| C-H | [c]1ccc(NCC2CC2)cc1-c1ccccc1 + [H] | 4.926 |
| C-C | [c]1ccccc1 + [c]1cccc(NCC2CC2)c1 | 5.109 |

### c1ccc(CCNc2cccc(C3CC3)c2)cc1

| bond | radicals formed | bond dissociation enthalpy (eV) |
| --- | --- | --- |
| C-C | [CH2]c1ccccc1 + [CH2]Nc1cccc(C2CC2)c1 | 3.047 |
| C-N | [CH2]Cc1ccccc1 + [NH]c1cccc(C2CC2)c1 | 3.258 |
| N-H | c1ccc(CC[N]c2cccc(C3CC3)c2)cc1 + [H] | 3.878 |
| C-H | [CH](CNc1cccc(C2CC2)c1)c1ccccc1 + [H] | 3.955 |
| C-H | [CH](Cc1ccccc1)Nc1cccc(C2CC2)c1 + [H] | 4.026 |
| C-H | c1ccc(CCNc2cccc([C]3CC3)c2)cc1 + [H] | 4.236 |
| C-N | [NH]CCc1ccccc1 + [c]1cccc(C2CC2)c1 | 4.416 |
| C-C | [c]1ccccc1 + [CH2]CNc1cccc(C2CC2)c1 | 4.539 |
| C-H | [CH]1CC1c1cccc(NCCc2ccccc2)c1 + [H] | 4.686 |
| C-H | [c]1cc(NCCc2ccccc2)cc(C2CC2)c1 + [H] | 4.863 |
| C-C | [c]1cccc(NCCc2ccccc2)c1 + [CH]1CC1 | 4.870 |
| C-H | [c]1ccccc1CCNc1cccc(C2CC2)c1 + [H] | 4.870 |
| C-H | [c]1c(NCCc2ccccc2)cccc1C1CC1 + [H] | 4.874 |
| C-H | [c]1cccc(CCNc2cccc(C3CC3)c2)c1 + [H] | 4.875 |
| C-H | [c]1ccc(C2CC2)cc1NCCc1ccccc1 + [H] | 4.887 |
| C-H | [c]1ccc(CCNc2cccc(C3CC3)c2)cc1 + [H] | 4.892 |
| C-H | [c]1ccc(NCCc2ccccc2)cc1C1CC1 + [H] | 4.905 |

### c1ccc(CNc2cccc(C3CC3)c2)cc1

| bond | radicals formed | bond dissociation enthalpy (eV) |
| --- | --- | --- |
| C-N | [CH2]c1ccccc1 + [NH]c1cccc(C2CC2)c1 | 2.631 |
| C-H | [CH](Nc1cccc(C2CC2)c1)c1ccccc1 + [H] | 3.455 |
| N-H | c1ccc(C[N]c2cccc(C3CC3)c2)cc1 + [H] | 3.840 |
| C-C | [c]1ccccc1 + [CH2]Nc1cccc(C2CC2)c1 | 4.057 |
| C-H | c1ccc(CNc2cccc([C]3CC3)c2)cc1 + [H] | 4.216 |
| C-N | [NH]Cc1ccccc1 + [c]1cccc(C2CC2)c1 | 4.371 |
| C-H | [CH]1CC1c1cccc(NCc2ccccc2)c1 + [H] | 4.689 |
| C-H | [c]1c(NCc2ccccc2)cccc1C1CC1 + [H] | 4.785 |
| C-C | [c]1cccc(NCc2ccccc2)c1 + [CH]1CC1 | 4.863 |
| C-H | [c]1cc(NCc2ccccc2)cc(C2CC2)c1 + [H] | 4.868 |
| C-H | [c]1cccc(CNc2cccc(C3CC3)c2)c1 + [H] | 4.881 |
| C-H | [c]1ccc(CNc2cccc(C3CC3)c2)cc1 + [H] | 4.892 |
| C-H | [c]1ccccc1CNc1cccc(C2CC2)c1 + [H] | 4.894 |
| C-H | [c]1ccc(C2CC2)cc1NCc1ccccc1 + [H] | 4.903 |
| C-H | [c]1ccc(NCc2ccccc2)cc1C1CC1 + [H] | 4.907 |

### c1ccc(Cc2cccc(NCC3CC3)c2)cc1

| bond | radicals formed | bond dissociation enthalpy (eV) |
| --- | --- | --- |
| C-N | [NH]c1cccc(Cc2ccccc2)c1 + [CH2]C1CC1 | 3.083 |
| C-H | [CH](c1ccccc1)c1cccc(NCC2CC2)c1 + [H] | 3.645 |
| N-H | c1ccc(Cc2cccc([N]CC3CC3)c2)cc1 + [H] | 3.872 |
| C-H | [CH](Nc1cccc(Cc2ccccc2)c1)C1CC1 + [H] | 3.922 |
| C-C | [CH2]Nc1cccc(Cc2ccccc2)c1 + [CH]1CC1 | 3.929 |
| C-C | [CH2]c1ccccc1 + [c]1cccc(NCC2CC2)c1 | 3.934 |
| C-C | [c]1ccccc1 + [CH2]c1cccc(NCC2CC2)c1 | 3.940 |
| C-N | [c]1cccc(Cc2ccccc2)c1 + [NH]CC1CC1 | 4.387 |
| C-H | c1ccc(Cc2cccc(NC[C]3CC3)c2)cc1 + [H] | 4.651 |
| C-H | [CH]1CC1CNc1cccc(Cc2ccccc2)c1 + [H] | 4.728 |
| C-H | [c]1cc(Cc2ccccc2)cc(NCC2CC2)c1 + [H] | 4.867 |
| C-H | [c]1cccc(Cc2cccc(NCC3CC3)c2)c1 + [H] | 4.873 |
| C-H | [c]1ccc(Cc2cccc(NCC3CC3)c2)cc1 + [H] | 4.891 |
| C-H | [c]1ccccc1Cc1cccc(NCC2CC2)c1 + [H] | 4.894 |
| C-H | [c]1c(Cc2ccccc2)cccc1NCC1CC1 + [H] | 4.895 |
| C-H | [c]1ccc(Cc2ccccc2)cc1NCC1CC1 + [H] | 4.914 |
| C-H | [c]1ccc(NCC2CC2)cc1Cc1ccccc1 + [H] | 4.930 |

### BrCOc1cccc(-c2ccccc2)c1

| bond | radicals formed | bond dissociation enthalpy (eV) |
| --- | --- | --- |
| C-O | [CH2]Br + [O]c1cccc(-c2ccccc2)c1 | 2.899 |
| C-Br | [Br] + [CH2]Oc1cccc(-c2ccccc2)c1 | 2.981 |
| C-H | Br[CH]Oc1cccc(-c2ccccc2)c1 + [H] | 4.213 |
| C-O | [O]CBr + [c]1cccc(-c2ccccc2)c1 | 4.360 |
| C-H | BrCOc1[c]c(-c2ccccc2)ccc1 + [H] | 4.874 |
| C-H | BrCOc1cccc(-c2c[c]ccc2)c1 + [H] | 4.886 |
| C-H | BrCOc1cccc(-c2[c]cccc2)c1 + [H] | 4.892 |
| C-H | BrCOc1c[c]cc(-c2ccccc2)c1 + [H] | 4.896 |
| C-H | BrCOc1cccc(-c2cc[c]cc2)c1 + [H] | 4.901 |
| C-H | BrCOc1[c]ccc(-c2ccccc2)c1 + [H] | 4.923 |
| C-H | BrCOc1cc[c]c(-c2ccccc2)c1 + [H] | 4.926 |
| C-C | BrCOc1c[c]ccc1 + [c]1ccccc1 | 5.138 |

### BrCOc1cccc(Br)c1

| bond | radicals formed | bond dissociation enthalpy (eV) |
| --- | --- | --- |
| C-O | [CH2]Br + [O]c1cccc(Br)c1 | 2.901 |
| C-Br | [Br] + [CH2]Oc1cccc(Br)c1 | 2.959 |
| C-Br | BrCOc1c[c]ccc1 + [Br] | 3.548 |
| C-H | Br[CH]Oc1cccc(Br)c1 + [H] | 4.221 |
| C-O | [O]CBr + Brc1c[c]ccc1 | 4.329 |
| C-H | BrCOc1c[c]cc(Br)c1 + [H] | 4.899 |
| C-H | BrCOc1[c]ccc(Br)c1 + [H] | 4.923 |
| C-H | BrCOc1[c]c(Br)ccc1 + [H] | 4.944 |
| C-H | BrCOc1cc[c]c(Br)c1 + [H] | 4.989 |

### Brc1cccc(OCC2CC2)c1

| bond | radicals formed | bond dissociation enthalpy (eV) |
| --- | --- | --- |
| C-O | [O]c1cccc(Br)c1 + [CH2]C1CC1 | 2.853 |
| C-Br | [Br] + [c]1cccc(OCC2CC2)c1 | 3.560 |
| C-H | Brc1cccc(O[CH]C2CC2)c1 + [H] | 4.114 |
| C-C | [CH2]Oc1cccc(Br)c1 + [CH]1CC1 | 4.233 |
| C-O | Brc1c[c]ccc1 + [O]CC1CC1 | 4.413 |
| C-H | Brc1cccc(OC[C]2CC2)c1 + [H] | 4.680 |
| C-H | Brc1cccc(OCC2[CH]C2)c1 + [H] | 4.726 |
| C-H | Brc1c[c]cc(OCC2CC2)c1 + [H] | 4.885 |
| C-H | Brc1cc[c]c(OCC2CC2)c1 + [H] | 4.913 |
| C-H | Brc1[c]c(OCC2CC2)ccc1 + [H] | 4.933 |
| C-H | Brc1[c]ccc(OCC2CC2)c1 + [H] | 4.988 |

### Brc1cccc(OCCc2ccccc2)c1

| bond | radicals formed | bond dissociation enthalpy (eV) |
| --- | --- | --- |
| C-O | [O]c1cccc(Br)c1 + [CH2]Cc1ccccc1 | 3.005 |
| C-C | [CH2]Oc1cccc(Br)c1 + [CH2]c1ccccc1 | 3.331 |
| C-Br | [Br] + [c]1cccc(OCCc2ccccc2)c1 | 3.557 |
| C-H | Brc1cccc(OC[CH]c2ccccc2)c1 + [H] | 3.898 |
| C-H | Brc1cccc(O[CH]Cc2ccccc2)c1 + [H] | 4.203 |
| C-O | Brc1c[c]ccc1 + [O]CCc1ccccc1 | 4.438 |
| C-C | [CH2]COc1cccc(Br)c1 + [c]1ccccc1 | 4.508 |
| C-H | Brc1cccc(OCCc2[c]cccc2)c1 + [H] | 4.884 |
| C-H | Brc1cccc(OCCc2c[c]ccc2)c1 + [H] | 4.886 |
| C-H | Brc1c[c]cc(OCCc2ccccc2)c1 + [H] | 4.886 |
| C-H | Brc1cccc(OCCc2cc[c]cc2)c1 + [H] | 4.899 |
| C-H | Brc1cc[c]c(OCCc2ccccc2)c1 + [H] | 4.919 |
| C-H | Brc1[c]c(OCCc2ccccc2)ccc1 + [H] | 4.940 |
| C-H | Brc1[c]ccc(OCCc2ccccc2)c1 + [H] | 4.987 |